Acidities of COc1cc(O)on1 (computed, gas phase, 298.15 K, ±1.9 kJ/mol):

ion formed	atom	deprotonation enthalpy (kJ/mol)
COc1cc([O-])on1	O	1378.4